Calculated positions (Å) and forces (eV/Å, ±0.009), distorted molecules. Atoms in the order of the SMILES, hydrogens last

[SiH3][SiH2]OCc1ccc(Cl)cc1:

Energy above the relaxed shape: 2.747 eV

{"atoms": ["Si", "Si", "O", "C", "C", "C", "C", "C", "Cl", "C", "C", "H", "H", "H", "H", "H", "H", "H", "H", "H", "H", "H"],
 "positions": [[-0.809, 1.915, 1.156], [1.582, 1.756, 1.086], [2.27, 1.055, -0.27], [2.117, -0.368, -0.339], [0.661, -0.753, -0.52], [-0.199, -0.228, -1.634], [-1.532, -0.541, -1.58], [-1.948, -1.516, -0.756], [-3.719, -1.965, -0.958], [-1.376, -2.062, 0.274], [0.008, -1.849, 0.239], [-1.161, 2.629, -0.128], [-1.464, 0.78, 1.31], [-0.957, 2.966, 2.261], [1.982, 1.081, 2.307], [2.384, 3.112, 0.994], [2.504, -0.755, -1.287], [2.499, -0.946, 0.353], [0.129, 0.595, -2.196], [-2.116, 0.008, -2.276], [-1.702, -3.004, 0.772], [0.782, -2.28, 1.002]],
 "forces": [[3.027, 4.822, -0.793], [0.562, 1.677, -0.845], [-0.095, -1.357, 0.817], [-3.271, 2.001, -5.389], [-3.671, -1.912, -1.205], [2.072, -0.689, 4.417], [1.669, 1.119, -1.831], [-6.595, 0.407, -1.618], [0.966, 0.318, 0.043], [3.911, -3.964, 1.811], [4.385, 2.776, 1.616], [-0.12, -0.368, 0.44], [-2.043, -3.377, 0.619], [-0.235, -0.774, -0.437], [0.296, -0.407, 0.414], [-1.146, -1.031, 0.332], [0.781, 0.644, 0.02], [2.271, -2.131, 4.182], [0.531, 0.76, -0.897], [-1.041, -0.221, -0.325], [-0.274, 1.348, -0.185], [-1.977, 0.361, -1.185]]}

CO/N=C/C=C\S:

Energy above the relaxed shape: 6.607 eV

{"atoms": ["C", "O", "N", "C", "C", "C", "S", "H", "H", "H", "H", "H", "H", "H"],
 "positions": [[-1.835, -2.078, -0.638], [-1.715, -0.542, 0.163], [-0.166, -0.319, -0.114], [-0.322, 0.965, 0.646], [1.022, 1.741, 0.525], [2.08, 1.406, 0.051], [2.797, -0.317, -0.647], [-2.691, -2.133, -0.365], [-1.619, -1.867, -1.524], [-1.19, -2.493, 0.087], [-1.217, 1.347, 0.982], [1.061, 2.75, 1.204], [3.013, 2.062, 0.179], [1.389, -0.647, -0.837]],
 "forces": [[7.132, 3.624, 6.902], [1.818, -4.065, -3.25], [-5.735, 6.529, 5.325], [8.152, -4.191, -5.468], [-11.116, 4.285, 6.813], [12.537, -3.69, -4.053], [-3.617, 2.272, 0.459], [-10.699, -1.747, 2.356], [2.023, 1.15, -7.269], [0.951, -1.321, -0.34], [-1.733, 0.472, 0.774], [-0.34, -2.214, -1.993], [-1.603, -1.007, -0.351], [2.229, -0.098, 0.095]]}

C=C[C@@H](O/C=C\OC(C)=O)OC(C)=O:

Energy above the relaxed shape: 0.554 eV

{"atoms": ["C", "C", "C", "O", "C", "C", "O", "C", "C", "O", "O", "C", "C", "O", "H", "H", "H", "H", "H", "H", "H", "H", "H", "H", "H", "H"],
 "positions": [[-0.807, -0.347, 3.115], [-1.362, -1.159, 2.246], [-1.32, -0.943, 0.803], [-0.452, 0.083, 0.436], [-0.711, 0.729, -0.75], [0.077, 1.738, -1.188], [1.184, 2.068, -0.398], [1.908, 3.11, -0.895], [3.033, 3.455, 0.038], [1.672, 3.657, -1.939], [-0.814, -2.178, 0.148], [-1.303, -2.587, -1.009], [-0.656, -3.797, -1.46], [-2.111, -1.995, -1.59], [-0.239, 0.555, 2.782], [-0.834, -0.525, 4.165], [-1.854, -2.033, 2.56], [-2.305, -0.81, 0.37], [-1.523, 0.378, -1.338], [-0.084, 2.199, -2.067], [2.604, 3.709, 1.005], [3.644, 2.574, 0.165], [3.591, 4.289, -0.417], [-0.787, -4.565, -0.719], [0.424, -3.632, -1.589], [-1.054, -4.15, -2.433]],
 "forces": [[1.252, 1.763, -0.065], [0.473, 0.078, -0.126], [0.35, -0.6, -2.529], [-0.202, 0.305, 0.196], [1.137, 0.842, 0.073], [-0.021, -3.056, 3.84], [-0.522, 0.493, -0.868], [0.245, 0.069, 0.053], [-0.294, 0.431, -0.517], [-0.049, -0.116, 0.187], [0.833, 0.324, 2.579], [1.744, -0.295, 1.396], [1.062, -1.675, -1.472], [-3.59, 2.268, -2.573], [-0.651, -0.914, 0.259], [-0.151, -0.177, 0.469], [-0.619, -0.919, 0.266], [-0.254, 0.284, -0.013], [-0.579, -0.2, -0.285], [-0.286, 1.611, -2.624], [0.165, 0.132, -0.006], [0.316, -0.131, 0.069], [-0.177, -0.456, 0.463], [0.074, -0.427, 0.287], [-0.342, -0.019, 0.199], [0.089, 0.387, 0.738]]}

C#Cc1ncccc1-c1ccc(C#N)cc1:

Energy above the relaxed shape: 0.289 eV

{"atoms": ["C", "C", "C", "N", "C", "C", "C", "C", "C", "C", "C", "C", "C", "N", "C", "C", "H", "H", "H", "H", "H", "H", "H", "H"],
 "positions": [[-2.551, -0.62, -2.156], [-2.087, 0.246, -1.474], [-1.469, 1.349, -0.752], [-2.072, 2.562, -0.933], [-1.515, 3.584, -0.254], [-0.389, 3.488, 0.51], [0.247, 2.245, 0.619], [-0.295, 1.142, 0.017], [0.318, -0.199, 0.187], [-0.419, -1.332, 0.596], [0.163, -2.541, 0.743], [1.523, -2.667, 0.53], [2.137, -3.948, 0.745], [2.667, -4.96, 0.888], [2.253, -1.584, 0.174], [1.661, -0.343, -0.013], [-2.975, -1.429, -2.715], [-2.05, 4.51, -0.406], [0.01, 4.361, 0.979], [1.119, 2.138, 1.276], [-1.508, -1.198, 0.743], [-0.42, -3.384, 1.058], [3.36, -1.709, 0.021], [2.261, 0.473, -0.298]],
 "forces": [[-0.579, -1.118, -0.626], [0.831, 1.373, 0.744], [-0.681, 0.213, -0.628], [0.995, -1.109, 0.853], [-1.183, -0.111, -1.131], [0.82, -0.644, 0.121], [0.444, 1.026, 1.038], [-0.962, -0.73, -0.488], [-0.923, 0.082, 0.209], [-1.759, 1.89, -0.44], [-0.316, -0.744, 0.372], [-0.215, -1.478, 0.516], [-0.08, 0.793, -0.308], [0.287, -0.728, 0.161], [2.799, 0.705, -0.679], [0.347, -0.908, 0.238], [0.125, 0.296, 0.144], [0.178, 0.214, 0.201], [0.171, 0.289, 0.299], [-0.304, 0.056, -0.426], [0.817, -0.232, 0.005], [-0.096, -0.253, 0.033], [-1.307, 0.221, 0.151], [0.59, 0.899, -0.358]]}

O=C(COP(=O)(O)O)OCC(F)(F)F:

Energy above the relaxed shape: 1.387 eV

{"atoms": ["O", "C", "C", "O", "P", "O", "O", "O", "O", "C", "C", "F", "F", "F", "H", "H", "H", "H", "H", "H"],
 "positions": [[0.62, 1.001, 0.383], [0.248, -0.026, 0.144], [0.177, -0.559, -1.334], [0.701, 0.404, -2.194], [-0.181, 1.788, -2.493], [-1.615, 1.432, -2.104], [0.635, 2.88, -1.679], [0.239, 2.122, -4.053], [0.045, -1.112, 0.966], [0.039, -0.664, 2.322], [-0.225, -1.987, 3.082], [0.643, -2.899, 2.824], [-0.292, -1.679, 4.407], [-1.418, -2.483, 2.735], [-0.82, -0.745, -1.527], [0.779, -1.442, -1.481], [0.787, 2.506, -0.774], [-0.531, 1.796, -4.515], [1.036, -0.232, 2.551], [-0.78, -0.017, 2.493]],
 "forces": [[2.152, 7.993, 3.177], [-1.288, -9.964, -4.637], [1.153, 0.978, 1.372], [-0.344, 1.955, -0.995], [-0.534, -2.605, 0.847], [3.166, 1.701, -1.482], [-0.65, -0.683, -0.169], [-0.944, -0.182, 2.96], [-0.263, 2.157, -0.149], [1.259, -2.324, 0.204], [-1.477, 2.473, 0.365], [1.364, -0.949, 0.305], [0.409, -0.672, -0.634], [-0.082, 0.138, 0.125], [-2.1, -0.588, -0.583], [0.083, -0.295, 0.358], [-0.154, 0.322, -0.82], [-0.302, -0.073, -0.813], [-0.838, -0.22, 0.259], [-0.611, 0.84, 0.31]]}

C#C/C=C\OCN:

Energy above the relaxed shape: 0.690 eV

{"atoms": ["C", "C", "C", "C", "O", "C", "N", "H", "H", "H", "H", "H", "H", "H"],
 "positions": [[0.566, 2.229, -0.822], [1.005, 1.306, -0.026], [1.461, 0.257, 0.747], [0.815, -0.884, 1.118], [-0.486, -1.333, 0.902], [-1.386, -0.538, 0.179], [-1.156, -0.562, -1.246], [0.28, 3.02, -1.346], [2.443, 0.243, 1.048], [1.398, -1.6, 1.671], [-2.314, -1.023, 0.412], [-1.344, 0.513, 0.542], [-0.311, -0.077, -1.548], [-1.132, -1.527, -1.604]],
 "forces": [[3.398, -7.314, 5.942], [-2.723, 5.687, -4.758], [-2.06, -1.786, 0.15], [-1.394, 0.098, -0.568], [2.817, -0.036, 1.308], [0.487, 1.089, -1.091], [-0.141, -0.513, -0.203], [-1.075, 2.764, -1.889], [2.17, 0.262, 0.627], [-0.222, -0.259, 0.098], [-0.621, 0.144, -0.096], [-0.198, -0.755, -0.271], [-0.384, -0.137, 0.4], [-0.055, 0.759, 0.352]]}